# Interaction energies (calculated, gas phase, molecules kept rigid in the shapes that they have in contact, zero with the same shapes far apart, ±0.1 kcal/mol)

## NC(=O)C1C=C1 and 2-pyridone (O=c1cccc[nH]1), O···H

{"distance_angstrom": 1.35, "interaction_energy_kcal_per_mol": -6.7}
{"distance_angstrom": 1.55, "interaction_energy_kcal_per_mol": -17.7}
{"distance_angstrom": 1.75, "interaction_energy_kcal_per_mol": -20.0}
{"distance_angstrom": 1.95, "interaction_energy_kcal_per_mol": -18.8}
{"distance_angstrom": 2.15, "interaction_energy_kcal_per_mol": -16.4}
{"distance_angstrom": 2.45, "interaction_energy_kcal_per_mol": -12.5}
{"distance_angstrom": 2.75, "interaction_energy_kcal_per_mol": -9.3}
{"distance_angstrom": 3.25, "interaction_energy_kcal_per_mol": -5.8}
{"distance_angstrom": 3.75, "interaction_energy_kcal_per_mol": -3.8}
{"distance_angstrom": 4.75, "interaction_energy_kcal_per_mol": -1.8}
{"distance_angstrom": 5.75, "interaction_energy_kcal_per_mol": -1.0}
{"distance_angstrom": 7.75, "interaction_energy_kcal_per_mol": -0.4}

## C=C=CC(F)F and uracil (O=c1cc[nH]c(=O)[nH]1), C···O

{"distance_angstrom": 2.82, "interaction_energy_kcal_per_mol": -3.5}
{"distance_angstrom": 3.02, "interaction_energy_kcal_per_mol": -6.9}
{"distance_angstrom": 3.22, "interaction_energy_kcal_per_mol": -7.6}
{"distance_angstrom": 3.42, "interaction_energy_kcal_per_mol": -7.2}
{"distance_angstrom": 3.62, "interaction_energy_kcal_per_mol": -6.4}
{"distance_angstrom": 3.92, "interaction_energy_kcal_per_mol": -5.1}
{"distance_angstrom": 4.22, "interaction_energy_kcal_per_mol": -4.0}
{"distance_angstrom": 4.72, "interaction_energy_kcal_per_mol": -2.6}
{"distance_angstrom": 5.22, "interaction_energy_kcal_per_mol": -1.8}
{"distance_angstrom": 6.22, "interaction_energy_kcal_per_mol": -0.9}
{"distance_angstrom": 7.22, "interaction_energy_kcal_per_mol": -0.5}
{"distance_angstrom": 9.22, "interaction_energy_kcal_per_mol": -0.3}

## hydroxide ([OH-]) and furan (c1ccoc1), O···H

{"distance_angstrom": 1.28, "interaction_energy_kcal_per_mol": -8.9}
{"distance_angstrom": 1.48, "interaction_energy_kcal_per_mol": -16.3}
{"distance_angstrom": 1.68, "interaction_energy_kcal_per_mol": -17.9}
{"distance_angstrom": 1.88, "interaction_energy_kcal_per_mol": -17.0}
{"distance_angstrom": 2.08, "interaction_energy_kcal_per_mol": -15.2}
{"distance_angstrom": 2.38, "interaction_energy_kcal_per_mol": -12.2}
{"distance_angstrom": 2.68, "interaction_energy_kcal_per_mol": -9.6}
{"distance_angstrom": 3.18, "interaction_energy_kcal_per_mol": -6.4}
{"distance_angstrom": 3.68, "interaction_energy_kcal_per_mol": -4.4}
{"distance_angstrom": 4.68, "interaction_energy_kcal_per_mol": -2.2}
{"distance_angstrom": 5.68, "interaction_energy_kcal_per_mol": -1.2}
{"distance_angstrom": 7.68, "interaction_energy_kcal_per_mol": -0.5}

## [C-]#[N+]CSC and benzonitrile (N#Cc1ccccc1), C···N

{"distance_angstrom": 2.86, "interaction_energy_kcal_per_mol": -3.1}
{"distance_angstrom": 3.06, "interaction_energy_kcal_per_mol": -5.6}
{"distance_angstrom": 3.26, "interaction_energy_kcal_per_mol": -6.1}
{"distance_angstrom": 3.46, "interaction_energy_kcal_per_mol": -5.8}
{"distance_angstrom": 3.66, "interaction_energy_kcal_per_mol": -5.2}
{"distance_angstrom": 3.96, "interaction_energy_kcal_per_mol": -4.1}
{"distance_angstrom": 4.26, "interaction_energy_kcal_per_mol": -3.2}
{"distance_angstrom": 4.76, "interaction_energy_kcal_per_mol": -2.1}
{"distance_angstrom": 5.26, "interaction_energy_kcal_per_mol": -1.5}
{"distance_angstrom": 6.26, "interaction_energy_kcal_per_mol": -0.8}
{"distance_angstrom": 7.26, "interaction_energy_kcal_per_mol": -0.4}
{"distance_angstrom": 9.26, "interaction_energy_kcal_per_mol": -0.2}

## NBCBr and trimethylamine (CN(C)C), Br···C

{"distance_angstrom": 3.53, "interaction_energy_kcal_per_mol": -4.8}
{"distance_angstrom": 3.73, "interaction_energy_kcal_per_mol": -7.1}
{"distance_angstrom": 3.93, "interaction_energy_kcal_per_mol": -7.6}
{"distance_angstrom": 4.13, "interaction_energy_kcal_per_mol": -7.3}
{"distance_angstrom": 4.33, "interaction_energy_kcal_per_mol": -6.5}
{"distance_angstrom": 4.63, "interaction_energy_kcal_per_mol": -5.1}
{"distance_angstrom": 4.93, "interaction_energy_kcal_per_mol": -3.9}
{"distance_angstrom": 5.43, "interaction_energy_kcal_per_mol": -2.4}
{"distance_angstrom": 5.93, "interaction_energy_kcal_per_mol": -1.5}
{"distance_angstrom": 6.93, "interaction_energy_kcal_per_mol": -0.7}
{"distance_angstrom": 7.93, "interaction_energy_kcal_per_mol": -0.3}
{"distance_angstrom": 9.93, "interaction_energy_kcal_per_mol": -0.1}

## Br[C@@H]1CSCS1 and acetylene (C#C), Br···C

{"distance_angstrom": 3.48, "interaction_energy_kcal_per_mol": -2.3}
{"distance_angstrom": 3.68, "interaction_energy_kcal_per_mol": -2.9}
{"distance_angstrom": 3.88, "interaction_energy_kcal_per_mol": -3.1}
{"distance_angstrom": 4.08, "interaction_energy_kcal_per_mol": -3.0}
{"distance_angstrom": 4.28, "interaction_energy_kcal_per_mol": -2.7}
{"distance_angstrom": 4.58, "interaction_energy_kcal_per_mol": -2.3}
{"distance_angstrom": 4.88, "interaction_energy_kcal_per_mol": -1.8}
{"distance_angstrom": 5.38, "interaction_energy_kcal_per_mol": -1.2}
{"distance_angstrom": 5.88, "interaction_energy_kcal_per_mol": -0.7}
{"distance_angstrom": 6.88, "interaction_energy_kcal_per_mol": -0.3}
{"distance_angstrom": 7.88, "interaction_energy_kcal_per_mol": -0.1}
{"distance_angstrom": 9.88, "interaction_energy_kcal_per_mol": 0.0}